# Conformers (computed, isolated molecules, atoms numbered as in the SMILES, hydrogens last, machine-learned potential, ±0.4 kJ/mol)

## C1CCC(CS[C@@]23CNCC[C@@H]2C3)CC1

conformer  shape                                                   energy above the lowest (kJ/mol)
1          C3-C4-C5-S6 -174°; C4-C5-S6-C7 114°; C5-S6-C7-C8 80°    0.0
2          C3-C4-C5-S6 63°; C4-C5-S6-C7 -178°; C5-S6-C7-C8 -78°    0.0
3          C3-C4-C5-S6 59°; C4-C5-S6-C7 133°; C5-S6-C7-C8 78°      0.7
4          C3-C4-C5-S6 -59°; C4-C5-S6-C7 -97°; C5-S6-C7-C8 97°     13.5
5          C3-C4-C5-S6 -170°; C4-C5-S6-C7 -106°; C5-S6-C7-C8 162°  14.2

## C1CC[C@@H](CS[C@@H]2[C@@H]3CCCC[C@@H]32)C[C@H](CCC[C@@H]2CCSC2)C1

conformer  shape                                                                                               energy above the lowest (kJ/mol)
1          C3-C4-C5-S6 -58°; C4-C5-S6-C7 -171°; C5-S6-C7-C8 -68°; C14-C15-C16-C17 66°; C15-C16-C17-C18 61°     0.0
2          C3-C4-C5-S6 77°; C4-C5-S6-C7 -79°; C5-S6-C7-C8 178°; C14-C15-C16-C17 54°; C15-C16-C17-C18 57°       3.9
3          C3-C4-C5-S6 -170°; C4-C5-S6-C7 -87°; C5-S6-C7-C8 -178°; C14-C15-C16-C17 168°; C15-C16-C17-C18 -58°  4.3
4          C3-C4-C5-S6 -164°; C4-C5-S6-C7 -93°; C5-S6-C7-C8 -68°; C14-C15-C16-C17 64°; C15-C16-C17-C18 70°     4.7
5          C3-C4-C5-S6 -67°; C4-C5-S6-C7 -71°; C5-S6-C7-C8 171°; C14-C15-C16-C17 174°; C15-C16-C17-C18 87°     5.5